Conformers (calculated, isolated molecules, atoms numbered as in the SMILES, hydrogens last, ±0.4 kJ/mol)

**COC(=O)c1ccc(O)o1**

conformer	shape	relative energy (kJ/mol)
1	C1-O2-C3-O4 0°; O2-C3-C5-C6 0°; C7-C8-O9-H16 -180°	0.0
2	C1-O2-C3-O4 0°; O2-C3-C5-C6 180°; C7-C8-O9-H16 179°	0.9
3	C1-O2-C3-O4 0°; O2-C3-C5-C6 180°; C7-C8-O9-H16 0°	5.8
4	C1-O2-C3-O4 0°; O2-C3-C5-C6 0°; C7-C8-O9-H16 0°	6.6

**COC(=O)c1ccc(OS(=O)(=O)O)o1**

conformer	shape	relative energy (kJ/mol)
1	C1-O2-C3-O4 0°; O2-C3-C5-C6 4°; C7-C8-O9-S10 129°; C8-O9-S10-O11 -172°; O9-S10-O13-H20 -71°	0.0
2	C1-O2-C3-O4 0°; O2-C3-C5-C6 -176°; C7-C8-O9-S10 129°; C8-O9-S10-O11 -172°; O9-S10-O13-H20 -70°	2.0
3	C1-O2-C3-O4 0°; O2-C3-C5-C6 0°; C7-C8-O9-S10 79°; C8-O9-S10-O11 174°; O9-S10-O13-H20 74°	6.1
4	C1-O2-C3-O4 0°; O2-C3-C5-C6 -180°; C7-C8-O9-S10 76°; C8-O9-S10-O11 175°; O9-S10-O13-H20 76°	6.6

**COC(=O)c1ccc(Oc2ccccc2)o1**

conformer	shape	relative energy (kJ/mol)
1	C1-O2-C3-O4 1°; O2-C3-C5-C6 -179°; C7-C8-O9-C10 120°; C8-O9-C10-C11 163°	0.0
2	C1-O2-C3-O4 0°; O2-C3-C5-C6 180°; C7-C8-O9-C10 -4°; C8-O9-C10-C11 105°	0.8
3	C1-O2-C3-O4 0°; O2-C3-C5-C6 1°; C7-C8-O9-C10 118°; C8-O9-C10-C11 168°	0.8
4	C1-O2-C3-O4 0°; O2-C3-C5-C6 0°; C7-C8-O9-C10 3°; C8-O9-C10-C11 81°	1.5
5	C1-O2-C3-O4 -1°; O2-C3-C5-C6 -2°; C7-C8-O9-C10 -1°; C8-O9-C10-C11 89°	1.6

**COC(=O)c1ccc([S@@](C)=O)o1**

conformer	shape	relative energy (kJ/mol)
1	C1-O2-C3-O4 0°; O2-C3-C5-C6 -2°; C7-C8-S9-C10 -122°	0.0
2	C1-O2-C3-O4 -1°; O2-C3-C5-C6 179°; C7-C8-S9-C10 -121°	0.4
3	C1-O2-C3-O4 1°; O2-C3-C5-C6 180°; C7-C8-S9-C10 136°	3.4
4	C1-O2-C3-O4 0°; O2-C3-C5-C6 4°; C7-C8-S9-C10 141°	4.3